Calculated bonds broken and formed (gas phase, 298.15 K, bond dissociation enthalpies in kcal/mol, from a machine-learned potential, ±0.5 kcal/mol):

FC1CCCNC1 + C -> CC1CCNCC1F + [H][H]
Broken: C-H in FC1CCCNC1 99.8, C-H in C 104.7
Formed: C-C in CC1CCNCC1F 90.0, H-H in [H][H] 104.1
ΔH = 204.5 - 194.1 = 10.4 kcal/mol

FC1CCCOCC1Cl + ClCl -> Cl + FC1C(Cl)CCOCC1Cl
Broken: H-C in FC1CCCOCC1Cl 98.1, Cl-Cl in ClCl 57.8
Formed: H-Cl in Cl 103.0, C-Cl in FC1C(Cl)CCOCC1Cl 80.9
ΔH = 155.9 - 183.9 = -28.0 kcal/mol